**Bond strengths (computed, isolated molecules, 298.15 K, from a machine-learned potential, ±2 kJ/mol)**

**CC#CCC(O)=CC1CC1**

bond: radicals formed; bond dissociation enthalpy (kJ/mol)
- C-C: methyl radical, [CH3] + [C]#CCC(O)=CC1CC1; 525.9
- C-C: [CH]=C(O)CC#CC + [CH]1CC1; 472.8
- C-O: CC#CC[C]=CC1CC1 + hydroxyl radical, [OH]; 466.5
- C-H: CC#CCC(O)=[C]C1CC1 + hydrogen atom, [H]; 465.7
- C-C: [C]#CC + [CH2]C(O)=CC1CC1; 464.7
- C-H: CC#CCC(O)=CC1[CH]C1 + hydrogen atom, [H]; 456.2
- C-H: CC#CCC(O)=C[C]1CC1 + hydrogen atom, [H]; 392.4
- C-C: [CH2]C#CC + O[C]=CC1CC1; 383.3
- C-H: [CH2]C#CCC(O)=CC1CC1 + hydrogen atom, [H]; 380.9
- C-H: CC#C[CH]C(O)=CC1CC1 + hydrogen atom, [H]; 335.0
- O-H: CC#CCC([O])=CC1CC1 + hydrogen atom, [H]; 330.6

**C=CCCC(N)c1cccs1**

- C-H: C=CCCC(N)c1cc[c]s1 + hydrogen atom, [H]; 491.1
- C-H: C=CCCC(N)c1[c]ccs1 + hydrogen atom, [H]; 482.8
- C-H: C=CCCC(N)c1c[c]cs1 + hydrogen atom, [H]; 481.0
- C-H: [CH]=CCCC(N)c1cccs1 + hydrogen atom, [H]; 465.3
- C-H: C=[C]CCC(N)c1cccs1 + hydrogen atom, [H]; 451.0
- C-C: C=CCC[CH]N + [c]1cccs1; 425.5
- N-H: C=CCCC([NH])c1cccs1 + hydrogen atom, [H]; 420.0
- C-C: vinyl radical, [CH]=C + [CH2]CC(N)c1cccs1; 419.2
- C-H: C=CC[CH]C(N)c1cccs1 + hydrogen atom, [H]; 415.8
- C-H: C=C[CH]CC(N)c1cccs1 + hydrogen atom, [H]; 358.5
- C-H: C=CCC[C](N)c1cccs1 + hydrogen atom, [H]; 343.8
- C-C: allyl radical, [CH2]C=C + [CH2]C(N)c1cccs1; 317.7
- C-N: C=CCC[CH]c1cccs1 + amino radical, [NH2]; 301.2
- C-C: [CH2]CC=C + N[CH]c1cccs1; 293.6

**C=C(C)CC(N)(C#N)c1ccc(C#N)cc1**

- C-C: C=C(C)CC(N)(C#N)c1cc[c]cc1 + [C]#N; 558.8
- C-H: C=C(C)CC(N)(C#N)c1c[c]c(C#N)cc1 + hydrogen atom, [H]; 478.9
- C-H: C=C(C)CC(N)(C#N)c1[c]cc(C#N)cc1 + hydrogen atom, [H]; 477.3
- C-H: [CH]=C(C)CC(N)(C#N)c1ccc(C#N)cc1 + hydrogen atom, [H]; 470.2
- N-H: C=C(C)CC([NH])(C#N)c1ccc(C#N)cc1 + hydrogen atom, [H]; 434.9
- C-C: C=[C]C + [CH2]C(N)(C#N)c1ccc(C#N)cc1; 421.8
- C-C: C=[C]CC(N)(C#N)c1ccc(C#N)cc1 + methyl radical, [CH3]; 417.8
- C-C: C=C(C)C[C](N)c1ccc(C#N)cc1 + [C]#N; 403.5
- C-H: C=C(C)[CH]C(N)(C#N)c1ccc(C#N)cc1 + hydrogen atom, [H]; 381.2
- C-H: [CH2]C(=C)CC(N)(C#N)c1ccc(C#N)cc1 + hydrogen atom, [H]; 376.1
- C-C: C=C(C)C[C](N)C#N + N#Cc1cc[c]cc1; 355.0
- C-N: C=C(C)C[C](C#N)c1ccc(C#N)cc1 + amino radical, [NH2]; 285.7
- C-C: [CH2]C(=C)C + N#C[C](N)c1ccc(C#N)cc1; 220.8

**COC=CC=O**

- C-H: COC=[C]C=O + hydrogen atom, [H]; 477.1
- C-H: CO[C]=CC=O + hydrogen atom, [H]; 464.0
- C-O: methoxy radical, C[O] + [CH]=CC=O; 438.2
- C-C: [CH]=COC + formyl radical, [CH]=O; 422.8
- C-H: [CH2]OC=CC=O + hydrogen atom, [H]; 416.9
- C-H: COC=C[C]=O + hydrogen atom, [H]; 375.1
- C-O: methyl radical, [CH3] + [O]C=CC=O; 280.4

**CP(C)NC(N)=O**

- N-H: CP(C)NC([NH])=O + hydrogen atom, [H]; 456.9
- C-H: [CH2]P(C)NC(N)=O + hydrogen atom, [H]; 411.4
- C-N: CP(C)N[C]=O + amino radical, [NH2]; 403.9
- N-H: CP(C)[N]C(N)=O + hydrogen atom, [H]; 383.5
- N-P: C[P]C + [NH]C(N)=O; 363.6
- C-N: CP(C)[NH] + N[C]=O; 357.4
- C-P: methyl radical, [CH3] + C[P]NC(N)=O; 304.4

**C1=CC(c2ccncc2)C=CN1**

- C-H: [C]1=CNC=CC1c1ccncc1 + hydrogen atom, [H]; 475.3
- C-H: [c]1cnccc1C1C=CNC=C1 + hydrogen atom, [H]; 472.7
- C-H: [C]1=CC(c2ccncc2)C=CN1 + hydrogen atom, [H]; 471.4
- C-H: [c]1cc(C2C=CNC=C2)ccn1 + hydrogen atom, [H]; 447.2
- N-H: C1=CC(c2ccncc2)C=C[N]1 + hydrogen atom, [H]; 345.5
- C-C: [CH]1C=CNC=C1 + [c]1ccncc1; 314.0
- C-H: C1=C[C](c2ccncc2)C=CN1 + hydrogen atom, [H]; 270.6